Computed forces (±0.9 kJ/mol/Å), one bond to hydrogen stretched or pressed. Atoms in the order of the SMILES, hydrogens last

molecule,bond,relaxed length (Å),length (Å),"force on H, away from its neighbour (kJ/mol/Å)",energy above the relaxed shape (kJ/mol)
C[Si](C)(C)/C=C/[C@H](O)c1ccc(F)cc1,C6–H26,1.088,1.196,-260.4,15.7
O=C(CC(F)F)[C@H](O)c1cccs1,O8–H18,0.969,1.066,-321.8,17.8
COc1ccc(-c2cc(CC#N)on2)cc1,C16–H26,1.080,1.188,-270.3,16.0
CC/C(=C/CO)C1CC1,C2–H13,1.092,1.006,348.6,13.9
O=C(/C=C\Cc1ccccc1)OCc1cccs1,C13–H29,1.086,0.999,367.4,14.8
CC[C@H](NOC)C(=O)O,C1–H12,1.091,1.200,-255.2,15.6